## Bond dissociation enthalpies, calculated (gas phase, 298.15 K, machine-learned potential, ±2 kJ/mol)

### N#CC1CCN(Cc2ccccc2)C(=O)C1

bond,radicals formed,bond dissociation enthalpy (kJ/mol)
C-C,[C]#N + O=C1C[CH]CCN1Cc1ccccc1,496
C-H,N#CC1CCN(Cc2cc[c]cc2)C(=O)C1 + [H],472
C-H,N#CC1CCN(Cc2c[c]ccc2)C(=O)C1 + [H],471
C-H,N#CC1CCN(Cc2[c]cccc2)C(=O)C1 + [H],471
C-H,N#CC1[CH]CN(Cc2ccccc2)C(=O)C1 + [H],422
C-C,[CH2]N1CCC(C#N)CC1=O + [c]1ccccc1,408
C-H,N#CC1[CH]C(=O)N(Cc2ccccc2)CC1 + [H],402
C-H,N#CC1C[CH]N(Cc2ccccc2)C(=O)C1 + [H],382
C-H,N#C[C]1CCN(Cc2ccccc2)C(=O)C1 + [H],378
C-H,N#CC1CCN([CH]c2ccccc2)C(=O)C1 + [H],371
C-N,N#CC1CC[N]C(=O)C1 + [CH2]c1ccccc1,348

### N#CC1CCN(Cl)C(=O)C1

bond,radicals formed,bond dissociation enthalpy (kJ/mol)
C-C,[C]#N + O=C1C[CH]CCN1Cl,491
C-H,N#CC1[CH]CN(Cl)C(=O)C1 + [H],424
C-H,N#CC1[CH]C(=O)N(Cl)CC1 + [H],403
C-H,N#CC1C[CH]N(Cl)C(=O)C1 + [H],390
C-H,N#C[C]1CCN(Cl)C(=O)C1 + [H],380
Cl-N,N#CC1CC[N]C(=O)C1 + [Cl],265

### N#CC1CCN(F)C(=O)C1

bond,radicals formed,bond dissociation enthalpy (kJ/mol)
C-C,[C]#N + O=C1C[CH]CCN1F,490
C-H,N#CC1[CH]CN(F)C(=O)C1 + [H],427
C-H,N#CC1[CH]C(=O)N(F)CC1 + [H],405
C-H,N#CC1C[CH]N(F)C(=O)C1 + [H],396
C-H,N#C[C]1CCN(F)C(=O)C1 + [H],380
F-N,N#CC1CC[N]C(=O)C1 + [F],300

### N#CC1CCN([N+](=O)[O-])C(=O)C1

bond,radicals formed,bond dissociation enthalpy (kJ/mol)
C-C,[C]#N + O=C1C[CH]CCN1[N+](=O)[O-],489
C-H,N#CC1[CH]CN([N+](=O)[O-])C(=O)C1 + [H],428
C-H,N#CC1[CH]C(=O)N([N+](=O)[O-])CC1 + [H],401
C-H,N#CC1C[CH]N([N+](=O)[O-])C(=O)C1 + [H],400
C-H,N#C[C]1CCN([N+](=O)[O-])C(=O)C1 + [H],381
N-N,N#CC1CC[N]C(=O)C1 + O=[N+][O-],185

### N#CC1CCNC(=O)C1

bond,radicals formed,bond dissociation enthalpy (kJ/mol)
C-C,[C]#N + O=C1C[CH]CCN1,494
N-H,N#CC1CC[N]C(=O)C1 + [H],455
C-H,N#CC1[CH]CNC(=O)C1 + [H],422
C-H,N#CC1[CH]C(=O)NCC1 + [H],402
C-H,N#CC1C[CH]NC(=O)C1 + [H],381
C-H,N#C[C]1CCNC(=O)C1 + [H],378

### N#CN1CCC(C(N)=O)CC1=O

bond,radicals formed,bond dissociation enthalpy (kJ/mol)
C-N,[C]#N + NC(=O)C1CC[N]C(=O)C1,478
N-H,N#CN1CCC(C([NH])=O)CC1=O + [H],471
C-H,N#CN1C[CH]C(C(N)=O)CC1=O + [H],419
C-N,N#CN1CCC([C]=O)CC1=O + [NH2],419
C-H,N#CN1[CH]CC(C(N)=O)CC1=O + [H],394
C-H,N#CN1CCC(C(N)=O)[CH]C1=O + [H],389
C-H,N#CN1CC[C](C(N)=O)CC1=O + [H],388
C-C,N#CN1CC[CH]CC1=O + N[C]=O,356

### N#CN1CCC(C2CC2)CC1=O

bond,radicals formed,bond dissociation enthalpy (kJ/mol)
C-N,[C]#N + O=C1CC(C2CC2)CC[N]1,483
C-H,N#CN1CCC(C2[CH]C2)CC1=O + [H],457
C-H,N#CN1CCC([C]2CC2)CC1=O + [H],447
C-H,N#CN1C[CH]C(C2CC2)CC1=O + [H],420
C-C,N#CN1CC[CH]CC1=O + [CH]1CC1,412
C-H,N#CN1CC[C](C2CC2)CC1=O + [H],402
C-H,N#CN1[CH]CC(C2CC2)CC1=O + [H],395
C-H,N#CN1CCC(C2CC2)[CH]C1=O + [H],391

### N#CN1CCC(C=O)CC1=O

bond,radicals formed,bond dissociation enthalpy (kJ/mol)
C-N,[C]#N + O=CC1CC[N]C(=O)C1,480
C-H,N#CN1C[CH]C(C=O)CC1=O + [H],418
C-H,N#CN1[CH]CC(C=O)CC1=O + [H],395
C-H,N#CN1CCC(C=O)[CH]C1=O + [H],390
C-H,N#CN1CCC([C]=O)CC1=O + [H],377
C-H,N#CN1CC[C](C=O)CC1=O + [H],367
C-C,N#CN1CC[CH]CC1=O + [CH]=O,337